Distorted molecules: calculated positions (Å) and forces (eV/Å, ±0.009); atoms in the order of the SMILES, hydrogens last

CS/C=C/OCCCO

Energy above the relaxed shape: 1.477 eV

atom x y z Fx Fy Fz
C1 1.239 3.589 1.868 3.851 0.171 -2.476
S2 -0.035 2.619 2.493 -0.915 -2.856 -0.143
C3 0.150 1.049 1.414 1.919 3.464 3.506
C4 -0.902 0.628 0.839 -5.330 1.597 -2.683
O5 -1.066 -0.388 -0.015 1.647 -1.654 0.529
C6 0.156 -1.280 0.030 -2.435 1.301 -0.872
C7 -0.147 -2.386 -0.873 -2.814 -3.499 0.038
C8 -0.534 -2.051 -2.334 3.034 -0.124 0.200
O9 -1.760 -1.487 -2.556 -1.394 1.667 2.397
H10 1.094 3.761 0.772 -0.074 0.140 0.828
H11 1.326 4.574 2.352 -0.228 -0.559 0.056
H12 2.330 3.080 1.864 -2.373 1.001 0.525
H13 1.029 0.497 1.498 1.485 -0.407 0.194
H14 -1.823 1.296 0.807 1.164 -1.025 0.269
H15 0.261 -1.555 1.056 0.473 -0.240 0.570
H16 0.944 -0.693 -0.381 0.887 0.499 0.113
H17 -1.060 -3.034 -0.462 1.637 1.465 -0.534
H18 0.658 -3.134 -0.817 0.072 0.412 -0.407
H19 -0.425 -2.966 -2.917 -0.259 0.030 -0.027
H20 0.274 -1.369 -2.691 -0.259 -0.235 -0.070
H21 -1.882 -0.883 -1.744 -0.087 -1.149 -2.011

C#CC/C=C/C=C/Cl

Energy above the relaxed shape: 0.278 eV

atom x y z Fx Fy Fz
C1 2.951 -0.535 -0.928 0.008 -0.012 -0.014
C2 2.369 -0.092 0.029 -0.025 0.017 0.028
C3 1.649 0.441 1.182 -0.005 -0.011 -0.025
C4 0.153 0.445 1.032 -0.035 0.019 0.031
C5 -0.520 0.007 -0.037 0.083 -0.048 -0.096
C6 -1.968 0.039 -0.119 -0.604 0.024 0.003
C7 -2.631 -0.403 -1.190 -1.894 0.086 -0.016
Cl8 -4.521 -0.367 -1.309 2.784 -0.038 0.215
H9 3.473 -0.926 -1.766 0.009 -0.001 -0.010
H10 1.992 1.460 1.376 -0.004 -0.006 -0.002
H11 1.919 -0.139 2.068 -0.004 0.005 0.004
H12 -0.396 0.843 1.879 0.009 -0.007 -0.008
H13 0.026 -0.391 -0.885 -0.004 0.006 0.010
H14 -2.523 0.434 0.724 0.023 0.001 -0.002
H15 -2.146 -0.811 -2.064 -0.340 -0.036 -0.119